Geometry (computed, isolated molecules, Å, at the energy minimum)

37
C14H21NO
H 2.638 0.444 -0.188
H -0.896 -0.186 -1.397
H -0.730 -2.634 1.426
H 4.476 0.956 -1.722
H 1.153 -1.280 0.563
H -1.618 1.539 1.839
H -3.724 0.595 5.301
H 0.623 1.245 0.813
C -2.383 -0.929 2.760
C -0.273 1.072 0.209
H 0.407 -2.178 -0.747
C 0.239 -1.370 -0.033
H -0.468 1.998 -0.336
H 1.787 0.690 -5.039
O -2.562 0.077 3.733
N 4.328 1.104 -4.370
H -3.493 -1.157 5.111
H -4.582 -0.281 4.014
C 1.976 0.642 -3.974
H -3.294 -1.026 2.151
H 4.050 1.523 -5.242
C 0.938 0.347 -3.098
C 2.435 0.495 -1.250
C -0.930 -1.705 0.887
H -2.355 0.634 0.526
H -0.332 -0.452 2.519
C 0.005 -0.058 -0.786
C 3.263 0.869 -3.491
C -3.647 -0.213 4.579
H -0.055 0.176 -3.496
H -2.209 -1.895 3.252
C 3.480 0.790 -2.114
C -1.443 0.735 1.126
H -1.826 -1.876 0.281
C 1.141 0.267 -1.722
H 5.089 1.616 -3.956
C -1.209 -0.574 1.873
SMILES: COC[C@H]1CC[C@H](c2ccc(N)cc2)CC1

35
C14H20O
H -2.357 -3.090 -2.006
H 2.029 -2.241 -1.710
C -0.042 1.861 1.116
H 0.192 4.891 2.640
H -1.822 0.653 1.104
H -0.792 -1.985 -0.609
H 1.421 -0.255 2.036
C -1.574 3.673 2.617
C 1.076 -0.331 -1.877
C -2.133 2.476 2.178
H -1.742 -3.800 -3.515
C -0.252 3.965 2.305
H 0.123 1.587 -1.609
C 0.786 0.886 0.319
H 1.781 1.328 0.189
C -1.511 -3.606 -2.472
O -0.349 -2.814 -2.437
C 1.832 -1.413 0.259
C 1.291 -1.660 -1.151
H -0.014 -0.881 1.255
H -0.806 0.245 -0.984
H -3.161 2.241 2.415
H 0.635 -0.518 -2.855
C 0.031 -2.506 -1.114
C -1.373 1.581 1.436
H -1.357 -4.559 -1.954
H -2.165 4.369 3.195
H 1.930 -2.359 0.795
H 1.533 3.297 1.319
C 0.209 0.638 -1.078
H 2.838 -0.995 0.173
C 0.503 3.064 1.560
H 0.223 -3.431 -0.555
H 2.053 0.130 -2.046
C 0.968 -0.442 1.060
SMILES: COC[C@H]1CC[C@@H](c2ccccc2)CC1

25
C8H16O
H -0.442 1.645 -1.233
C 0.839 -0.680 -0.515
H 2.399 -1.417 2.490
H -1.994 1.319 -0.440
H 0.576 -1.251 -1.405
H 0.566 1.575 1.081
C 0.658 -0.145 2.368
H 1.507 0.128 -0.837
H -0.981 1.142 1.794
H -1.111 -0.860 0.353
C -1.121 0.843 -0.908
C -2.185 0.881 -2.980
H -3.077 1.355 -2.559
H 2.471 -1.975 0.055
H -2.479 0.232 -3.800
C -0.072 0.727 1.351
H 2.619 0.020 1.507
C 1.908 -0.772 1.760
C -0.417 -0.055 0.086
O -1.533 0.083 -2.023
H 0.916 0.443 3.250
H -1.522 1.664 -3.361
H -0.015 -0.941 2.702
C 1.566 -1.557 0.499
H 0.925 -2.403 0.766
SMILES: COCC1CCCCC1 (methoxymethylcyclohexane)

37
C15H20O2
H -1.219 2.578 -2.624
H -0.157 -0.575 3.649
H -2.460 0.063 3.552
H -0.824 0.453 1.460
C -2.308 -1.727 2.402
C -0.447 1.079 -1.286
C -0.351 2.027 -2.288
C -0.486 -2.823 1.028
H -0.784 -2.938 3.158
H 1.107 -1.474 2.837
C -0.381 -1.796 -0.096
H 2.778 0.104 -1.147
C 0.882 2.292 -2.889
H 1.575 -1.083 0.400
C -2.763 -0.982 3.635
H -0.044 -2.282 -1.013
H 0.479 -3.325 1.149
H 2.504 2.639 -4.995
H 2.848 3.881 -3.766
C 0.160 -0.012 1.583
C 2.010 1.594 -2.476
C -0.858 -2.186 2.364
O 0.875 3.245 -3.861
H -1.220 -3.584 0.765
H -3.845 -1.027 3.701
C 2.111 3.522 -4.487
C 0.576 -0.654 0.256
H 2.975 1.774 -2.924
H 1.911 4.300 -5.216
C 0.110 -1.045 2.703
H -2.307 -1.384 4.538
H 0.856 0.790 1.839
H -1.372 -1.387 -0.300
C 0.677 0.366 -0.849
C 1.892 0.642 -1.462
O -3.082 -1.958 1.498
H -1.413 0.890 -0.838
SMILES: COc1ccc([C@H]2CC[C@@H](C(C)=O)CC2)cc1

34
C14H18O2
H -0.467 -0.730 -1.465
C 0.681 -0.321 2.906
H 0.471 0.611 -3.424
C 0.397 0.250 1.680
C 0.083 -0.537 0.564
H 0.328 -3.587 2.047
H -0.171 -2.549 -0.111
C -1.429 1.023 -0.720
H 1.286 1.620 -0.661
H -2.295 0.479 -0.341
C 0.934 -3.579 4.471
C 0.994 0.820 -1.349
C -1.738 1.624 -2.087
C 0.352 -2.512 1.963
H -0.054 -3.992 4.259
H -0.258 3.187 -1.987
C 0.068 -1.915 0.734
H -2.023 0.833 -2.785
H 1.840 0.134 -1.414
H 1.184 -3.758 5.511
O 0.951 -2.177 4.300
H -2.588 2.304 -2.029
H 0.087 3.490 -4.438
C 0.689 1.417 -2.717
H -1.226 1.827 -0.006
C 0.659 -1.710 3.055
C -0.220 0.085 -0.775
H 1.559 1.954 -3.102
H 0.923 0.287 3.766
C -0.525 2.349 -2.646
C -0.775 2.949 -4.002
O -1.810 2.861 -4.618
H 1.673 -4.064 3.830
H 0.421 1.328 1.589
SMILES: COc1ccc([C@H]2CC[C@H](C=O)CC2)cc1

38
C15H20O3
C 3.765 0.327 0.418
O 5.056 0.461 0.833
H -2.360 0.753 -2.702
H 6.330 0.912 2.314
C -3.206 -0.280 -1.038
C -0.210 -0.162 -1.200
C -1.051 1.107 -1.047
C 5.255 0.846 2.177
H -4.072 -0.445 -1.683
H -2.391 -1.379 2.842
H 0.519 0.544 1.338
C 1.374 0.373 0.695
H -0.347 -2.263 -0.735
H -1.116 1.378 0.007
C -3.833 -0.015 0.351
C 2.652 0.532 1.228
H -0.943 -1.211 0.522
H -4.652 -0.719 0.493
C 2.310 -0.194 -1.427
C 3.589 -0.040 -0.915
O -3.001 -1.381 2.093
H -2.261 -1.830 -2.161
C -2.449 0.917 -1.623
H 4.463 -0.194 -1.531
H -4.236 0.996 0.369
C 1.178 0.010 -0.636
H -3.039 1.826 -1.492
H 2.760 0.819 2.263
O -2.224 0.713 2.010
H 4.846 0.106 2.867
H -2.837 -2.368 -0.593
C -2.341 -1.543 -1.108
H -0.110 -0.371 -2.272
C -2.930 -0.147 1.546
H 4.803 1.818 2.382
H -0.552 1.934 -1.557
H 2.187 -0.476 -2.465
C -0.927 -1.355 -0.560
SMILES: COc1ccc([C@H]2CC[C@@H](CC(=O)O)CC2)cc1